# Heats of reaction (calculated, gas phase, 298.15 K, from a machine-learned potential, ±0.04 eV)

reaction,ΔH (eV)
COCNC(=O)C(N)Cc1ccccc1 + ClCl = COCNC(=O)C(N)C(Cl)c1ccccc1 + Cl,-1.167
COCNC(=O)C(N)Cc1ccccc1 + C = CCc1ccccc1 + COCNC(=O)CN,0.344